Electron affinities of radicals, calculated (gas phase, 298.15 K, machine-learned potential, ±0.4 kcal/mol)

| radical | anion | electron affinity (kcal/mol) |
| --- | --- | --- |
| N#C[CH]CC=C=O | N#C[CH-]CC=C=O | 40.6 |
| [O]c1ccc(Cl)o1 | [O-]c1ccc(Cl)o1 | 46.2 |
| C[C](C#N)C=O | C[C-](C#N)C=O | 63.3 |
| [O]CCC1CCC1F | [O-]CCC1CCC1F | 49.3 |